**Vibrations (computed, isolated molecules, harmonic)**

**C=C/C=C/O[C@@H](C=C)[Si](C)(C)C, C10H18OSi**

Vibrational wavenumbers, cm⁻¹: 27, 41, 65, 73, 99, 133, 138, 142, 153, 165, 167, 181, 207, 214, 238, 265, 295, 324, 339, 467, 502, 572, 634, 656, 664, 682, 704, 707, 738, 766, 810, 845, 868, 868, 882, 897, 929, 933, 948, 964, 1005, 1022, 1023, 1111, 1190, 1199, 1208, 1276, 1287, 1289, 1295, 1315, 1319, 1339, 1357, 1448, 1456, 1461, 1461, 1462, 1467, 1471, 1479, 1651, 1680, 1710, 2973, 3028, 3029, 3032, 3108, 3111, 3114, 3115, 3119, 3122, 3145, 3146, 3152, 3155, 3159, 3174, 3244, 3249
Zero-point energy: 6.848 eV
Entropy at 298.15 K (vibrations below 60 cm^-1 counted as 60): 547.0 J/(mol K)
Rotational constants (GHz): 1.409, 0.372, 0.332

**C=C/C=C\O[C@@H](C=C)[Si](C)(C)C, C10H18OSi**

Vibrational wavenumbers, cm⁻¹: 18, 39, 63, 73, 103, 127, 131, 138, 153, 165, 166, 190, 206, 210, 238, 274, 299, 350, 392, 403, 560, 609, 642, 681, 682, 686, 704, 716, 762, 769, 786, 814, 867, 868, 886, 908, 918, 925, 932, 955, 1004, 1022, 1028, 1072, 1146, 1190, 1208, 1271, 1288, 1289, 1295, 1315, 1315, 1344, 1398, 1448, 1455, 1461, 1462, 1467, 1471, 1476, 1479, 1644, 1681, 1704, 2975, 3027, 3029, 3031, 3108, 3110, 3114, 3115, 3119, 3121, 3145, 3147, 3158, 3169, 3173, 3197, 3242, 3248
Zero-point energy: 6.854 eV
Entropy at 298.15 K (vibrations below 60 cm^-1 counted as 60): 545.2 J/(mol K)
Rotational constants (GHz): 1.194, 0.448, 0.385

**C=C/C=C/O[C@@H](C=C)c1ccc(C#N)cc1, C14H13NO**

Vibrational wavenumbers, cm⁻¹: 29, 31, 59, 82, 96, 98, 138, 166, 175, 216, 218, 270, 326, 356, 373, 392, 405, 469, 484, 542, 559, 564, 639, 655, 665, 670, 737, 770, 840, 843, 855, 868, 906, 945, 951, 958, 973, 976, 994, 1011, 1021, 1026, 1040, 1128, 1172, 1190, 1197, 1217, 1222, 1227, 1296, 1301, 1313, 1321, 1321, 1334, 1361, 1367, 1441, 1461, 1464, 1545, 1615, 1649, 1659, 1696, 1700, 2280, 3029, 3147, 3147, 3154, 3170, 3177, 3188, 3195, 3199, 3209, 3213, 3243, 3245
Zero-point energy: 6.273 eV
Entropy at 298.15 K (vibrations below 60 cm^-1 counted as 60): 524.1 J/(mol K)
Rotational constants (GHz): 0.607, 0.354, 0.257

**C=C/C=C/O[C@@H](C=C)c1ccco1, C11H12O2**

Vibrational wavenumbers, cm⁻¹: 14, 42, 73, 97, 114, 146, 174, 206, 226, 268, 340, 360, 417, 463, 565, 597, 610, 665, 668, 695, 747, 809, 827, 846, 883, 897, 903, 943, 950, 953, 969, 982, 1004, 1017, 1023, 1030, 1100, 1134, 1169, 1192, 1221, 1228, 1257, 1303, 1320, 1322, 1348, 1364, 1368, 1435, 1449, 1461, 1541, 1638, 1650, 1694, 1704, 3012, 3145, 3152, 3160, 3174, 3190, 3195, 3244, 3259, 3261, 3272, 3294
Zero-point energy: 5.503 eV
Entropy at 298.15 K (vibrations below 60 cm^-1 counted as 60): 470.5 J/(mol K)
Rotational constants (GHz): 0.926, 0.634, 0.427

**C=C/C=C\O[C@@H](F)C=C, C7H9FO**

Vibrational wavenumbers, cm⁻¹: 22, 71, 94, 110, 131, 224, 296, 365, 376, 408, 482, 583, 682, 687, 756, 785, 916, 927, 930, 938, 964, 1009, 1027, 1041, 1045, 1175, 1194, 1220, 1270, 1310, 1318, 1365, 1378, 1405, 1475, 1485, 1650, 1706, 1716, 3056, 3148, 3152, 3180, 3185, 3193, 3203, 3245, 3248
Zero-point energy: 3.914 eV
Entropy at 298.15 K (vibrations below 60 cm^-1 counted as 60): 412.2 J/(mol K)
Rotational constants (GHz): 3.710, 0.694, 0.625

**C=C/C=C\OCC=C, C7H10O**

Vibrational wavenumbers, cm⁻¹: 27, 103, 124, 133, 172, 278, 370, 373, 403, 556, 604, 685, 742, 789, 900, 911, 925, 927, 949, 989, 1014, 1029, 1044, 1074, 1175, 1201, 1260, 1315, 1316, 1327, 1394, 1413, 1454, 1475, 1502, 1647, 1697, 1708, 3009, 3090, 3147, 3152, 3162, 3164, 3178, 3196, 3242, 3252
Zero-point energy: 4.128 eV
Entropy at 298.15 K (vibrations below 60 cm^-1 counted as 60): 388.0 J/(mol K)
Rotational constants (GHz): 4.873, 0.962, 0.896